Proton affinities, calculated (isolated molecules, 298.15 K, ±0.02 eV)

CSCC(=O)CCO:

{"ion_formed": "CSCC(=[OH+])CCO", "atom": "O", "proton_affinity_ev": 9.115}
{"ion_formed": "C[SH+]CC(=O)CCO", "atom": "S", "proton_affinity_ev": 8.875}

O=C(CCO)CC1CO1:

{"ion_formed": "OCCC(=[OH+])CC1CO1", "atom": "O", "proton_affinity_ev": 9.070}

O=C(CCO)CCO:

{"ion_formed": "OCCC(=[OH+])CCO", "atom": "O", "proton_affinity_ev": 9.119}